Deprotonation enthalpies of Cc1ccc(CSSCB(O)O)cc1, calculated (gas phase, 298.15 K, ±0.6 kcal/mol):

ion formed,atom,deprotonation enthalpy (kcal/mol)
Cc1ccc(CSSCB([O-])O)cc1,O,353.6